Computed isomers of C13H10N2S (gas phase, 298.15 K, ±0.03 eV):

| isomer | enthalpy above the lowest of these (eV) |
| --- | --- |
| c1ccc2c(Cc3ncsn3)cccc2c1 | 0.000 |
| c1cncc(Cc2csc3ncccc23)c1 | 0.360 |
| c1ccc(Sc2cccc3cn[nH]c23)cc1 | 0.656 |
| N#Cc1cccc(CSc2cccnc2)c1 | 0.758 |
| C(#C[C@@H]1Cc2sncc2N1)c1ccccc1 | 2.640 |